## Computed geometry (gas phase, Å, at the energy minimum)

41
C14H19N3O3S2
H 1.169 2.392 2.771
H 0.355 -2.285 -4.049
H -0.998 1.190 -3.684
H -1.904 -0.171 -4.339
O 3.773 0.677 2.047
C -0.375 -2.187 -3.245
H -0.909 0.654 3.146
C 1.233 0.300 3.423
H -0.208 0.059 -4.792
C 2.924 1.527 1.860
H 1.261 -0.875 -1.501
H 3.993 2.678 0.569
S -2.198 -1.648 2.001
N 3.139 2.631 1.095
N -1.154 -1.239 -0.473
C -0.114 0.055 2.703
H 0.975 0.056 0.817
H 1.622 -0.305 -3.134
H 0.108 -1.968 1.922
H 2.375 3.225 0.831
H -0.065 -2.820 -2.415
C -1.450 -0.634 -1.671
C -0.337 1.684 0.672
C 0.903 -0.248 -2.316
C -0.543 -1.390 2.579
H 0.857 0.784 -1.968
C -0.466 -0.721 -2.809
S -3.404 -0.114 -0.349
C -2.148 -1.029 0.343
N -2.605 -0.009 -1.778
H -0.564 -1.874 3.559
C 0.481 0.785 1.464
C 1.529 1.424 2.424
H -1.592 3.133 -0.542
H 1.196 0.557 4.478
C -0.993 2.466 0.029
O -2.435 -3.056 1.946
H -1.338 -2.543 -3.611
C -0.927 0.144 -3.977
O -3.097 -0.784 2.707
H 1.932 -0.520 3.267
SMILES: C#C[C@@H]1[C@@H](CS(=O)(=O)c2nc(C(C)(C)C)ns2)C[C@H]1C(N)=O

21
C7H12S2
C -0.127 0.800 -0.736
C 0.145 -0.133 0.423
C -0.666 0.087 1.724
H 0.824 0.356 3.407
C 0.299 -0.928 -2.694
C 0.617 -0.236 2.520
H 0.054 -1.171 0.097
S 1.051 0.599 -2.099
H 1.751 1.113 1.214
H 2.289 -0.564 1.015
C -1.508 0.609 -1.346
S -1.495 -0.889 -2.375
H 0.666 -1.292 2.779
H -1.778 1.467 -1.957
H 0.478 -0.991 -3.765
H -0.014 1.835 -0.402
H 0.730 -1.795 -2.200
H -2.261 0.463 -0.571
C 1.435 0.069 1.245
H -1.543 -0.535 1.889
H -0.945 1.137 1.831
SMILES: C1CC([C@@H]2CSCS2)C1

26
C9H13FN2O
H -2.300 2.353 0.477
C 0.341 -0.625 -0.113
H 1.973 -0.179 2.026
H 1.731 0.407 -2.234
H -4.763 1.843 0.560
H 1.354 1.743 -1.142
H 2.425 -1.846 -1.303
C 1.979 0.862 -1.274
H 3.173 0.825 1.210
C -4.029 1.065 0.404
C -3.599 -1.093 0.079
H 1.513 1.400 1.381
C 2.660 -1.358 -0.356
O -0.525 0.503 0.103
C -1.831 0.264 0.155
F -4.037 -2.333 -0.064
H 0.185 -1.348 0.689
H 2.533 -2.087 0.445
H 3.020 1.183 -1.312
N -2.282 -0.973 0.013
H 0.072 -1.100 -1.057
C 2.127 0.519 1.202
C 1.777 -0.132 -0.133
C -2.688 1.355 0.362
N -4.519 -0.184 0.261
H 3.709 -1.065 -0.380
SMILES: CC(C)(C)COc1ccnc(F)n1

56
C18H33NO3S
C -4.005 1.470 -1.055
O -1.714 -2.344 -1.081
H -2.479 3.408 4.402
C 3.494 -0.950 -0.703
H 2.310 -0.566 -3.066
H -4.134 3.388 -0.060
H -5.205 2.159 0.594
C 2.181 -1.618 -2.791
H 2.339 -2.193 -3.705
H -3.899 -0.634 -1.591
C -1.116 -1.325 -0.773
C -3.247 0.500 1.605
O 5.249 -2.557 0.407
H -3.029 1.689 -1.497
H 6.248 -1.611 -2.008
H -4.370 2.599 2.957
H 0.068 -1.558 -3.129
H -2.183 2.233 0.888
H 6.063 0.147 -1.675
C 3.273 -2.002 -1.790
H -4.227 0.292 2.046
C -3.182 1.993 1.280
S 5.113 -1.176 0.040
C -3.083 -0.391 0.377
H 0.543 -0.054 -1.180
C -2.308 2.723 3.573
C 0.366 -1.127 -1.051
C -4.200 2.328 0.191
H 1.561 0.544 1.776
C -4.084 -0.013 -0.714
H 0.581 -2.924 -2.173
H 0.541 -1.506 1.069
C 2.238 0.522 0.921
C 2.476 -0.916 0.465
H -5.088 -0.251 -0.351
H -4.752 1.720 -1.808
N -1.712 -0.304 -0.107
C 1.153 -1.630 0.173
H 3.175 0.990 1.214
C -3.400 2.855 2.520
H -3.471 3.900 2.206
H -2.262 1.716 3.985
H 3.544 0.040 -1.169
H 1.312 -2.704 0.064
H 1.795 1.119 0.121
H 7.241 -0.823 -0.757
H -3.243 -1.434 0.653
C 6.273 -0.832 -1.254
O 5.301 -0.159 1.038
H -1.158 0.499 0.130
H -2.497 0.226 2.349
C 0.750 -1.857 -2.331
H 3.067 -2.969 -1.332
H 2.920 -1.458 1.305
H -1.330 2.954 3.148
H 4.202 -2.128 -2.348
SMILES: CC[C@@H]1CCC[C@@H](NC(=O)[C@@H]2CCC[C@H](S(C)(=O)=O)[C@@H](C)C2)C1

56
C18H33NO3S
C 1.170 -0.285 -0.666
H -0.191 -0.243 -3.840
C 3.107 1.102 -1.713
H -5.861 -3.336 3.497
H 4.939 3.711 -2.769
H -2.257 -1.903 4.958
C -3.258 -2.431 3.135
H 1.320 1.321 -4.709
H -0.589 -0.464 3.632
H 5.280 3.931 -4.507
C -3.063 -1.501 4.337
C 4.516 3.704 -3.766
H -4.479 -1.088 1.946
C -1.620 -0.993 1.833
H -2.399 -0.569 1.199
H -1.185 0.916 2.708
H -3.513 0.376 3.363
H -3.376 -3.451 3.513
H 3.692 4.405 -3.856
C -0.116 -0.074 0.118
H 1.780 -1.028 -0.144
H -0.131 1.008 -2.623
H -3.958 -1.492 4.960
O 3.355 2.248 -5.517
H 3.479 0.094 -1.920
C -1.436 -0.089 3.048
H -4.519 -2.757 1.437
O 5.006 1.147 -4.030
H 5.141 1.897 -1.673
S 3.938 2.091 -4.213
C -2.690 -0.082 3.916
H 1.216 1.832 -0.934
C 0.813 -0.850 -2.052
O -0.854 0.880 -0.087
C 1.932 1.037 -0.719
H -2.528 0.537 4.799
H -6.677 -2.172 2.456
C 4.244 1.887 -1.060
H 2.310 1.242 0.285
C -5.809 -2.323 3.096
H 2.109 2.644 -2.855
H 4.499 1.418 -0.111
H -0.016 -1.551 -1.934
C -4.515 -2.113 2.320
H 1.656 -1.435 -2.426
H -2.145 -3.029 1.374
C -2.001 -2.405 2.259
C 1.663 0.769 -3.837
H -5.895 -1.630 3.932
N -0.418 -1.041 1.018
H 3.935 2.912 -0.843
C 0.454 0.212 -3.087
H 0.255 -1.766 1.191
H 2.248 -0.073 -4.219
H -1.165 -2.831 2.826
C 2.607 1.688 -3.048
SMILES: CC[C@@H]1CCC[C@@H](NC(=O)[C@H]2CCC[C@H](S(C)(=O)=O)[C@@H](C)C2)C1